Electron affinities of radicals (computed, isolated molecules, 298.15 K, from a machine-learned potential, ±2 kJ/mol)

radical: anion | electron affinity (kJ/mol)
[O]N=C(Br)C1CCCS1: [O-]N=C(Br)C1CCCS1 | 223
[O]N=C(Cl)C1CCC(Nc2nnn[nH]2)S1: [O-]N=C(Cl)C1CCC(Nc2nnn[nH]2)S1 | 320
ON=C(Cl)C1CCC([N]c2nnn[nH]2)S1: ON=C(Cl)C1CCC([N-]c2nnn[nH]2)S1 | 284
ON=C(Cl)C1CCC(NC2=NN=N[N]2)S1: ON=C(Cl)C1CCC(Nc2nnn[n-]2)S1 | 330
[O]N=C(Cl)c1ccoc1: [O-]N=C(Cl)c1ccoc1 | 227
ON=C(Cl)c1nsnc1[S]: ON=C(Cl)c1nsnc1[S-] | 310